Calculated positions (Å), relaxed positions (Å), forces (meV/Å, ±9) and work on the way back, half of force times distance (meV), distorted molecules. Atoms in the order of the SMILES, hydrogens last

C=CC/N=C\C=C\OC

20
positions, relaxed positions, forces, work
C -2.126 -1.405 -0.882 -2.126 -1.405 -0.882 78 -29 62 0
C -2.475 -0.450 -0.024 -2.475 -0.450 -0.024 2777 -2232 788 0
C -1.824 -0.183 1.303 -1.824 -0.183 1.303 63 -86 3 0
N -0.838 -1.179 1.687 -0.838 -1.179 1.687 30 23 -1 0
C 0.357 -1.043 1.253 0.357 -1.043 1.253 -36 -16 25 0
C 0.894 -0.016 0.370 0.894 -0.016 0.370 -29 7 -4 0
C 2.208 -0.035 0.091 2.208 -0.035 0.091 14 20 -3 0
O 2.894 0.803 -0.699 2.894 0.803 -0.699 1 5 -14 0
C 2.139 1.835 -1.316 2.139 1.835 -1.316 8 -1 29 0
H -1.317 -2.088 -0.666 -1.317 -2.088 -0.666 0 -17 -20 0
H -2.656 -1.528 -1.816 -2.656 -1.528 -1.816 -8 3 -7 0
H -3.235 0.157 -0.247 -3.301 0.210 -0.267 -2908 2323 -854 166
H -2.600 -0.182 2.069 -2.600 -0.182 2.069 -11 1 10 0
H -1.404 0.830 1.294 -1.404 0.830 1.294 10 21 -2 0
H 1.071 -1.798 1.579 1.071 -1.798 1.579 0 -1 -3 0
H 0.231 0.714 -0.068 0.231 0.714 -0.068 10 -8 10 0
H 2.861 -0.783 0.519 2.861 -0.783 0.519 2 -10 2 0
H 2.845 2.419 -1.894 2.845 2.419 -1.894 0 5 -8 0
H 1.377 1.414 -1.972 1.377 1.414 -1.972 -9 -5 2 0
H 1.664 2.465 -0.562 1.664 2.465 -0.562 6 -4 -13 0

Sum of the work: 166 meV. Energy above the relaxed shape: 152 meV

FC(F)(F)Oc1cccc(Br)c1

16
positions, relaxed positions, forces, work
F -0.648 -2.895 -2.410 -0.671 -2.942 -2.426 -109 -769 7 19
C -0.052 -2.400 -1.353 -0.102 -2.298 -1.426 -2050 5705 -3504 470
F 1.196 -2.209 -1.628 1.208 -2.227 -1.661 1437 -759 367 9
F -0.292 -3.057 -0.324 -0.269 -3.015 -0.315 -129 -1556 2404 -23
O -0.663 -0.989 -1.330 -0.680 -1.084 -1.350 461 -5041 -1240 248
C -0.262 -0.177 -0.384 -0.274 -0.169 -0.389 -1955 2884 -501 25
C 0.688 -0.354 0.521 0.710 -0.397 0.561 3879 -1726 4195 164
C 1.023 0.595 1.521 1.009 0.623 1.460 -3735 3202 -3502 178
C 0.340 1.918 1.404 0.346 1.841 1.422 1935 -2139 2850 114
C -0.691 2.058 0.504 -0.637 2.029 0.459 682 -1632 -1377 73
Br -1.527 3.684 0.358 -1.561 3.671 0.384 -713 927 -82 5
C -0.965 1.023 -0.429 -0.959 1.038 -0.453 -1222 1370 -156 8
H 1.235 -1.317 0.652 1.240 -1.333 0.614 -580 779 -475 1
H 1.738 0.453 2.249 1.776 0.457 2.203 1351 -455 1258 -4
H 0.569 2.676 2.222 0.582 2.628 2.123 -412 -900 -1506 93
H -1.771 1.107 -1.225 -1.720 1.183 -1.204 1161 110 1265 47

Sum of the work: 1427 meV. Energy above the relaxed shape: 1488 meV